Computed positions (Å) and forces (meV/Å, ±9), distorted molecules. Atoms in the order of the SMILES, hydrogens last

## COC[C@@H](O)/C=C/S(C)(=O)=O

Energy above the relaxed shape: 646 meV

23
positions, forces
C -1.005 4.114 0.258 1 -8 7
O -0.186 3.053 0.704 -43 53 -9
C -0.278 1.928 -0.140 82 4 110
C 0.548 0.833 0.510 433 -243 -1365
O 0.073 0.570 1.811 46 -485 -385
C 0.542 -0.405 -0.428 -4275 -1683 9772
C -0.033 -1.553 0.123 1438 1873 -2213
S -0.134 -2.926 -0.960 -16 -87 187
C 0.966 -4.100 -0.231 -11 -61 -59
O 0.406 -2.547 -2.233 5 -11 -29
O -1.462 -3.457 -0.866 -85 -68 -38
H -2.056 3.812 0.235 9 7 -1
H -0.880 4.936 0.956 -3 1 1
H -0.709 4.439 -0.742 -7 5 4
H -1.319 1.598 -0.228 -26 -7 -5
H 0.107 2.158 -1.140 -3 2 2
H 1.589 1.179 0.550 -36 71 81
H -0.060 1.428 2.225 10 38 -89
H 0.891 -0.364 -1.316 2351 252 -5969
H -0.461 -1.680 1.107 110 332 -25
H 0.899 -4.994 -0.848 7 2 20
H 0.637 -4.315 0.782 -6 3 -1
H 1.974 -3.699 -0.246 16 8 3

## CC(=O)/C=C\C(N)=O

Energy above the relaxed shape: 757 meV

15
positions, forces
C -1.319 -2.190 -0.482 214 947 1544
C -0.768 -0.843 -0.026 -1354 523 526
O -1.529 -0.091 0.599 1203 -512 -633
C 0.672 -0.554 -0.388 -2446 -842 866
C 1.356 0.565 -0.167 5183 -3079 -2769
C 1.227 1.901 0.289 -2263 1883 1797
N 0.074 2.168 0.941 -1918 -1736 231
O 2.083 2.745 0.170 1150 252 -600
H -1.246 -2.196 -1.524 433 -453 -1730
H -2.385 -2.248 -0.248 411 -154 368
H -0.693 -2.958 -0.013 -422 -150 -323
H 1.105 -1.473 -0.792 467 691 -27
H 2.477 0.376 -0.556 -2397 833 982
H -0.726 1.498 1.039 1419 427 -495
H -0.154 3.077 1.228 320 1367 263

## C=C[C@@H](CC#N)O/C=C/c1cccs1

Energy above the relaxed shape: 1296 meV

25
positions, forces
C 2.296 -1.693 0.233 1551 -5157 -4543
C 1.697 -0.970 1.030 3065 9469 5619
C 0.452 -0.900 1.707 -2675 -1331 237
C 0.499 -1.484 3.122 55 29 25
C 0.953 -2.872 3.109 19 -109 13
N 1.303 -3.973 3.070 -27 88 4
O -0.134 0.381 1.891 537 -143 -194
C -0.590 1.028 0.787 15 15 -50
C -0.550 0.607 -0.483 -18 10 2
C -1.094 1.365 -1.598 -20 28 -15
C -1.032 1.012 -2.922 -4 16 -5
C -1.652 1.957 -3.786 15 -28 20
C -2.178 3.013 -3.106 -21 27 -1
S -1.928 2.867 -1.415 15 -18 9
H 3.309 -1.626 -0.139 -136 259 237
H 1.690 -2.517 -0.120 303 -552 -527
H 2.431 0.014 1.459 -1997 -2519 -1033
H -0.201 -1.521 1.086 -747 -86 278
H 1.170 -0.889 3.741 33 9 -30
H -0.496 -1.436 3.561 28 16 -39
H -1.024 1.978 1.067 -10 11 13
H -0.085 -0.330 -0.747 5 -13 -15
H -0.552 0.106 -3.259 5 -16 -4
H -1.704 1.854 -4.858 2 0 -9
H -2.701 3.869 -3.499 6 -9 3

## CS(=O)(=O)CC(=O)C(=O)CCF

Energy above the relaxed shape: 291 meV

21
positions, forces
C -0.337 2.967 1.015 -2 20 3
S 0.581 2.225 -0.294 32 28 9
O 1.491 1.273 0.281 -2 -19 5
O 1.060 3.254 -1.162 -8 2 -7
C -0.647 1.267 -1.170 32 -66 -16
C -0.937 0.048 -0.330 -93 -159 170
O -1.796 0.024 0.520 6 39 -19
C -0.047 -1.173 -0.595 663 278 -669
O 0.396 -1.334 -1.706 -155 141 -494
C 0.293 -2.076 0.513 -4159 -217 2628
C 0.725 -3.434 0.150 915 -591 -724
F -0.301 -4.143 -0.460 -3 228 128
H 0.400 3.457 1.647 -5 -2 -7
H -1.025 3.695 0.595 3 -3 0
H -0.864 2.194 1.567 -8 -8 9
H -1.535 1.875 -1.322 -9 -3 -1
H -0.176 0.998 -2.114 -6 7 -1
H 0.931 -1.576 1.208 790 332 312
H -0.713 -2.184 1.156 1938 254 -1245
H 1.535 -3.339 -0.570 109 -360 -99
H 1.056 -4.009 1.012 -39 102 18

## N#CC/C=C/C=N\CC#N

Energy above the relaxed shape: 369 meV

17
positions, forces
N -2.287 -0.683 2.295 -36 3 3
C -1.173 -0.989 2.298 35 6 -20
C 0.238 -1.370 2.259 -141 103 -123
C 0.908 -1.009 0.964 2037 -1632 1750
C 0.446 -0.350 -0.040 -6059 2622 -433
C 1.097 -0.033 -1.250 1725 -218 -989
N 0.730 0.635 -2.274 -197 14 138
C -0.613 1.218 -2.264 -72 7 15
C -0.704 2.345 -1.329 -9 -59 -30
N -0.751 3.218 -0.574 0 50 31
H 0.753 -0.890 3.093 19 12 -29
H 0.310 -2.445 2.428 15 17 -33
H 1.931 -1.351 0.864 155 -192 288
H -0.672 0.044 0.074 2318 -808 -270
H 2.102 -0.448 -1.290 181 55 -302
H -1.383 0.488 -2.002 13 16 8
H -0.831 1.585 -3.263 16 4 -2

## CC(=O)[C@@H]1CC[C@H]1CF

Energy above the relaxed shape: 6894 meV

20
positions, forces
C 0.240 -2.085 2.050 -7289 7472 -4336
C 0.015 -0.361 1.568 638 -10977 -1674
O 0.208 0.462 2.299 1055 7131 5612
C -0.216 -0.356 0.197 593 2444 -5837
C 1.252 -0.657 -0.795 -7096 -726 -2148
C 0.725 0.660 -1.707 -1676 -3109 1693
C -0.261 1.196 -0.348 9737 -8400 -3101
C -1.403 1.701 -0.719 -7064 738 -1789
F -2.329 0.757 -1.519 2370 2676 1772
H 0.430 -2.112 2.937 3260 -73 10032
H 0.814 -2.516 1.450 4290 -3919 -5152
H -0.801 -2.250 2.093 -1245 -1300 -994
H -1.043 -0.950 -0.317 1216 631 1263
H 1.019 -1.742 -1.241 1066 2521 771
H 2.137 -0.575 -0.289 2093 361 1271
H 0.118 0.360 -2.634 284 -17 1799
H 1.525 1.144 -2.171 1408 1608 86
H 0.462 1.736 0.196 18 1157 921
H -1.277 2.687 -0.995 -460 1829 -2619
H -1.759 1.900 0.218 -3195 -44 2431